# Calculated reaction enthalpies from bond strengths (isolated molecules, 298.15 K, bond dissociation enthalpies in kcal/mol, ±0.5 kcal/mol)

OCCN=CCC1CC1 + O (water) → OCCN=C(O)CC1CC1 + [H][H] (hydrogen): ΔH 5.9 kcal/mol
  broken: C-H in OCCN=CCC1CC1 97.8, O-H in O (water) 118.6
  formed: C-O in OCCN=C(O)CC1CC1 106.4, H-H in [H][H] (hydrogen) 104.1